Calculated geometry of CC/C=C(/C)Cc1ccccc1, C12H16 (gas phase, Å, at the energy minimum)

28
CC/C=C(/C)Cc1ccccc1
C 1.522 -0.117 3.670
H 1.704 -0.030 4.732
C 0.659 2.007 -1.116
C 1.050 -0.340 0.917
H 1.532 1.967 -1.770
H 3.603 -0.221 3.155
C -0.013 -0.227 1.815
H -3.085 -0.475 -0.950
H 0.299 -1.415 -0.770
H -1.027 -0.213 1.435
C 2.349 -0.336 1.418
H -1.673 -1.500 -1.030
H -3.211 -1.921 -2.958
C -0.047 0.683 -1.091
C 0.782 -0.460 -0.566
C -2.551 -1.054 -2.947
H 1.740 -0.474 -1.092
H -1.809 1.471 -1.847
H -0.615 -0.032 3.862
C 2.587 -0.226 2.785
C 0.219 -0.119 3.180
C -2.171 -0.664 -1.520
C -1.321 0.568 -1.487
H 3.182 -0.419 0.732
H 0.002 2.802 -1.464
H -1.661 -1.292 -3.529
H -3.065 -0.233 -3.447
H 1.019 2.268 -0.119

Rotational constants (GHz): 1.893, 0.473, 0.432